Calculated bond strengths (isolated molecules, 298.15 K, ±0.02 eV)

C#Cc1ccc(C#C)s1:

bond	radicals formed	bond dissociation enthalpy (eV)
C-H	C#Cc1[c]cc(C#C)s1 + hydrogen atom ([H])	5.063
C-H	[C]#Cc1ccc(C#C)s1 + hydrogen atom ([H])	5.471
C-C	[C]#C + C#Cc1cc[c]s1	6.245

C#Cc1ccc(C#N)s1:

bond	radicals formed	bond dissociation enthalpy (eV)
C-H	C#Cc1c[c]c(C#N)s1 + hydrogen atom ([H])	5.088
C-H	C#Cc1[c]cc(C#N)s1 + hydrogen atom ([H])	5.089
C-H	[C]#Cc1ccc(C#N)s1 + hydrogen atom ([H])	5.609
C-C	C#Cc1cc[c]s1 + [C]#N	5.911
C-C	[C]#C + N#Cc1cc[c]s1	6.241

C#Cc1ccc(C(=O)O)s1:

bond	radicals formed	bond dissociation enthalpy (eV)
C-O	C#Cc1ccc([C]=O)s1 + hydroxyl radical ([OH])	4.695
O-H	C#Cc1ccc(C([O])=O)s1 + hydrogen atom ([H])	4.796
C-C	C#Cc1cc[c]s1 + O=[C]O	4.809
C-H	C#Cc1[c]cc(C(=O)O)s1 + hydrogen atom ([H])	5.070
C-H	C#Cc1c[c]c(C(=O)O)s1 + hydrogen atom ([H])	5.074
C-H	[C]#Cc1ccc(C(=O)O)s1 + hydrogen atom ([H])	5.578
C-C	[C]#C + O=C(O)c1cc[c]s1	6.230